## Acidities of O=CC1CCC([N+](=O)[O-])CC1 (computed, gas phase, 298.15 K, from a machine-learned potential, ±2 kJ/mol)

ion formed: atom, deprotonation enthalpy (kJ/mol)
O=CC1CC[C-]([N+](=O)[O-])CC1: C, 1471.9
O=C[C-]1CCC([N+](=O)[O-])CC1: C, 1476.3